Calculated geometry (gas phase, Å, at the energy minimum):

31
C13H18
C 1.482 0.353 -0.139
H 1.257 2.903 2.035
H 2.522 -1.464 -1.719
H -0.309 -2.494 -2.360
H -0.848 1.659 1.933
H 1.195 -2.784 -3.346
H 1.673 4.601 0.248
C 0.878 1.267 0.723
C 1.174 3.660 0.020
H -2.492 -1.610 1.628
C 0.864 -0.851 -0.472
C -2.386 -0.534 1.485
C 1.404 -3.288 -1.193
H -0.891 -2.061 -0.162
H -3.418 -0.503 -0.419
H 0.098 3.834 0.023
C -0.371 0.961 1.254
H -3.409 1.047 0.415
C -3.492 -0.030 0.560
H 2.273 -3.904 -1.367
H 2.628 2.442 1.042
C -1.016 -0.235 0.939
C 1.552 -1.800 -1.382
H 2.460 0.577 -0.550
C -0.390 -1.129 0.075
H 0.765 -3.614 -0.386
H 1.459 3.356 -0.987
H -2.492 -0.071 2.467
C 1.545 2.579 1.034
H -4.477 -0.245 0.972
C 0.763 -2.622 -2.371

Structure: CCc1cc(CC)cc(C2CC2)c1